# Conformers (calculated, gas phase, atoms numbered as in the SMILES, hydrogens last, ±0.1 kcal/mol)

## c1ccc2c(c1)CCCC2

conformer	shape	relative energy (kcal/mol)
1	differs in other angles	0.00
2	differs in other angles	2.28

## CCOCSc1nnns1

conformer	shape	relative energy (kcal/mol)
1	C1-C2-O3-C4 -176°; C2-O3-C4-S5 -73°; O3-C4-S5-C6 99°; C4-S5-C6-N7 3°	0.00
2	C1-C2-O3-C4 175°; C2-O3-C4-S5 74°; O3-C4-S5-C6 -101°; C4-S5-C6-N7 1°	0.00
3	C1-C2-O3-C4 -180°; C2-O3-C4-S5 70°; O3-C4-S5-C6 60°; C4-S5-C6-N7 163°	0.05
4	C1-C2-O3-C4 74°; C2-O3-C4-S5 75°; O3-C4-S5-C6 -102°; C4-S5-C6-N7 -2°	0.61
5	C1-C2-O3-C4 180°; C2-O3-C4-S5 -80°; O3-C4-S5-C6 171°; C4-S5-C6-N7 3°	1.80

## COC(=O)C[C@@H](O)CC(=O)O

conformer	shape	relative energy (kcal/mol)
1	C1-O2-C3-O4 -1°; O2-C3-C5-C6 167°; C3-C5-C6-O7 62°; C5-C6-O7-H18 -60°; C5-C6-C8-C9 68°; hydrogen bond O7-H···O4 2.05 Å	0.00
2	C1-O2-C3-O4 -2°; O2-C3-C5-C6 155°; C3-C5-C6-O7 60°; C5-C6-O7-H18 -51°; C5-C6-C8-C9 -57°; hydrogen bond O7-H···O4 1.94 Å; hydrogen bond O11-H···O7 1.80 Å	0.23
3	C1-O2-C3-O4 0°; O2-C3-C5-C6 -159°; C3-C5-C6-O7 -62°; C5-C6-O7-H18 55°; C5-C6-C8-C9 58°; hydrogen bond O7-H···O4 2.05 Å	1.64
4	C1-O2-C3-O4 0°; O2-C3-C5-C6 -89°; C3-C5-C6-O7 175°; C5-C6-O7-H18 69°; C5-C6-C8-C9 -65°; hydrogen bond O7-H···O10 2.06 Å	1.66
5	C1-O2-C3-O4 3°; O2-C3-C5-C6 92°; C3-C5-C6-O7 -75°; C5-C6-O7-H18 76°; C5-C6-C8-C9 -75°; hydrogen bond O7-H···O10 1.99 Å	1.81